Calculated positions (pm) and forces (nN, ±0.014), one bond to hydrogen stretched or pressed. Atoms in the order of the SMILES, hydrogens last

molecule,bond,relaxed length (pm),length (pm),"force on H, away from its neighbour (nN)",energy above the relaxed shape (zJ)
O=C(Br)C(=O)c1ccc(F)cc1,C8–H14,108.0,95.1,10.748,61
CC(=O)NCc1cccc(-c2ccc(N)cc2)c1,C13–H29,108.2,119.1,-4.404,26
C=C/C=C/N[C@H](C=C)C1CCC1,C11–H26,108.9,95.8,10.185,58
C/C(=C/CN)N(C)C,C4–H13,109.0,130.8,-6.329,85
CC(C)/C=C/N(C)CC(F)(F)F,C3–H19,109.1,141.7,-7.100,157
CC(C)[C@H]1CO[C@H](P(=O)(O)O)C1,C3–H19,108.8,95.9,10.249,59

# O=C(Br)C(=O)c1ccc(F)cc1

16
positions, forces
O -244.9 -206.7 -60.2 -0.002 0.018 0.007
C -266.9 -98.3 -17.9 0.008 -0.022 -0.024
Br -431.6 -3.5 -53.2 0.003 0.008 0.000
C -173.4 -20.0 75.8 -0.012 -0.004 0.010
O -218.0 17.1 181.6 -0.012 0.006 0.025
C -33.9 0.2 32.1 -0.036 -0.049 -0.089
C 11.2 -38.5 -94.3 -0.060 0.064 0.203
C 142.7 -14.6 -131.6 -3.507 2.814 9.356
C 226.7 47.4 -40.9 -0.189 0.030 0.217
F 353.6 70.1 -76.1 0.002 -0.008 -0.032
C 184.8 87.0 85.3 0.097 0.021 -0.026
C 53.4 63.2 121.2 0.013 0.021 0.035
H -55.2 -87.8 -163.7 0.018 -0.004 -0.010
H 175.9 -39.9 -217.0 3.699 -2.886 -9.670
H 254.7 135.1 152.2 -0.026 -0.008 -0.006
H 16.2 92.8 218.2 0.001 0.002 0.004

# CC(=O)NCc1cccc(-c2ccc(N)cc2)c1

34
positions, forces
C -270.3 346.4 175.0 0.024 0.029 0.061
C -159.7 322.4 75.2 0.032 0.001 -0.002
O -182.4 281.4 -37.4 0.012 0.002 -0.003
N -34.0 350.7 118.8 -0.076 -0.001 -0.033
C 83.0 322.7 37.2 0.010 0.034 -0.049
C 134.8 182.3 55.2 0.039 -0.006 0.009
C 243.9 156.5 137.8 0.007 0.005 0.010
C 288.0 25.8 155.8 0.001 0.061 0.029
C 223.5 -79.1 91.9 -0.025 -0.069 -0.055
C 114.4 -55.2 7.5 0.052 0.027 0.047
C 45.5 -166.1 -61.5 -0.113 -0.040 -0.038
C 115.3 -278.4 -106.7 0.103 -0.127 -0.079
C 50.4 -382.1 -172.2 2.196 -3.116 -1.272
C -87.3 -377.1 -193.9 0.011 -0.268 -0.151
N -151.9 -478.6 -265.1 -0.032 0.069 0.029
C -157.9 -265.3 -149.2 0.068 0.024 0.011
C -92.4 -161.8 -84.4 0.059 0.010 0.017
C 71.7 76.5 -10.0 -0.013 -0.023 -0.006
H -317.9 251.2 197.4 0.000 -0.008 -0.009
H -344.6 411.0 129.0 -0.002 -0.003 0.000
H -235.4 391.7 267.6 -0.016 -0.016 -0.034
H -21.0 370.7 216.2 0.011 0.002 0.042
H 160.3 395.0 63.1 -0.012 -0.014 -0.008
H 53.5 339.2 -66.3 0.013 -0.007 0.030
H 294.5 238.3 187.6 -0.016 -0.025 -0.015
H 372.3 5.7 220.5 0.008 -0.008 0.001
H 256.9 -180.7 108.6 -0.007 0.022 0.004
H 222.4 -283.7 -93.1 0.012 0.002 0.011
H 112.8 -475.5 -211.7 -2.331 3.442 1.454
H -250.4 -486.0 -245.9 0.019 -0.011 -0.004
H -106.6 -568.2 -259.5 0.013 -0.001 0.009
H -264.7 -259.5 -165.5 -0.017 -0.016 -0.006
H -149.6 -76.9 -49.8 -0.017 0.019 0.006
H -11.3 98.4 -75.8 -0.010 0.011 -0.006

# C=C/C=C/N[C@H](C=C)C1CCC1

29
positions, forces
C -295.7 -78.9 375.4 -0.040 -0.047 0.074
C -212.9 -146.8 294.8 0.014 0.001 -0.028
C -142.5 -89.7 182.0 0.012 -0.025 -0.022
C -61.0 -164.0 104.5 0.019 0.020 -0.006
N 17.0 -119.8 0.2 -0.028 -0.009 0.023
C 12.2 15.6 -49.5 -0.043 -0.007 -0.011
C -111.7 50.8 -128.2 0.021 0.003 0.001
C -209.1 -33.8 -160.5 0.010 0.010 -0.002
C 136.3 42.1 -132.8 0.009 0.011 -0.011
C 165.3 187.3 -177.0 -0.044 0.023 0.100
C 315.2 159.8 -151.9 -4.385 3.096 8.190
C 273.8 40.5 -62.7 -0.039 0.092 0.100
H -346.2 -127.3 457.8 0.027 0.016 -0.037
H -314.4 26.5 360.2 -0.006 0.031 -0.007
H -196.5 -252.5 313.4 0.001 0.009 0.004
H -158.5 15.2 160.5 0.000 0.002 0.005
H -49.3 -269.6 125.8 -0.008 0.002 0.003
H 47.1 -189.6 -65.4 0.006 -0.009 -0.008
H 17.1 81.7 37.9 0.007 0.006 -0.001
H -117.4 154.1 -160.9 0.001 0.001 0.004
H -207.4 -136.7 -127.4 0.003 -0.016 0.006
H -293.6 -1.5 -219.3 -0.017 0.003 -0.006
H 136.4 -24.2 -219.8 -0.005 -0.004 0.011
H 125.5 258.2 -104.3 -0.027 0.000 -0.008
H 134.5 217.6 -276.8 0.016 -0.001 0.000
H 359.0 130.1 -231.8 4.612 -3.191 -8.502
H 374.3 239.0 -106.5 -0.112 0.019 0.136
H 263.4 70.2 41.7 -0.010 -0.038 -0.001
H 333.0 -50.5 -68.0 0.003 0.004 -0.009

# C/C(=C/CN)N(C)C

22
positions, forces
C 172.1 -112.8 53.1 0.035 0.005 0.002
C 50.9 -26.9 30.5 -0.054 0.041 -0.077
C 9.6 62.5 121.5 -0.301 -0.086 -0.359
C -112.8 148.0 109.5 -2.977 -1.488 -4.092
N -201.3 143.7 226.2 -0.009 -0.101 -0.348
N -18.0 -38.3 -94.0 0.104 -0.120 0.008
C -12.0 -169.5 -155.8 0.004 0.013 0.010
C 19.0 65.6 -188.7 0.054 0.063 -0.034
H 219.7 -86.6 147.3 -0.005 0.002 -0.002
H 146.6 -218.7 56.4 -0.005 -0.020 -0.010
H 245.0 -99.7 -27.2 -0.019 -0.001 0.021
H 67.8 73.3 212.4 -0.042 0.022 0.037
H -181.1 110.1 4.6 3.367 1.803 5.047
H -85.2 252.6 93.6 -0.177 -0.124 -0.239
H -152.2 176.8 308.2 0.070 0.058 0.024
H -226.7 47.7 245.3 -0.004 -0.013 -0.003
H -81.4 -171.4 -239.7 -0.005 0.000 -0.012
H 87.7 -195.6 -193.7 0.011 -0.005 0.001
H -43.2 -245.7 -84.6 0.000 0.003 0.002
H 123.5 56.6 -222.3 -0.034 -0.001 0.012
H 5.7 163.7 -143.7 -0.009 -0.043 0.005
H -45.4 58.7 -276.4 -0.005 -0.002 0.006

# CC(C)/C=C/N(C)CC(F)(F)F

26
positions, forces
C 7.2 -331.2 -27.2 0.050 0.008 0.047
C -76.6 -203.5 -27.9 -0.310 -0.528 0.120
C -175.5 -205.7 -144.3 -3.230 -4.506 0.442
C 10.9 -81.8 -35.1 -0.051 0.028 -0.249
C 18.6 7.9 64.0 -0.057 0.076 0.079
N 102.7 118.5 69.8 -0.018 -0.086 -0.046
C 183.0 147.9 -46.8 0.037 -0.059 -0.040
C 61.4 228.4 152.0 -0.018 0.019 0.080
C -47.8 316.2 93.3 -0.023 0.016 -0.024
F -10.1 373.2 -21.7 0.008 -0.009 0.011
F -78.8 414.8 178.6 0.015 0.004 -0.004
F -159.7 247.6 68.8 0.002 -0.012 -0.004
H 67.5 -337.3 -117.9 0.004 -0.006 -0.021
H -56.4 -419.7 -23.3 -0.020 0.027 -0.002
H 74.7 -333.2 58.2 0.009 0.015 -0.007
H -133.3 -198.8 65.6 0.013 -0.004 -0.027
H -238.4 -116.8 -144.1 -0.329 -0.361 0.055
H -121.8 -208.7 -239.3 -0.248 -0.421 -0.041
H -258.9 -320.1 -138.0 4.153 5.746 -0.381
H 69.7 -69.4 -125.4 0.009 -0.007 0.027
H -42.8 -4.6 152.5 0.018 0.003 -0.019
H 122.5 170.8 -135.1 0.002 0.001 0.005
H 245.8 61.7 -69.3 -0.025 0.031 0.009
H 247.1 233.0 -25.5 0.002 0.024 0.011
H 146.3 293.5 172.7 -0.008 -0.007 0.000
H 23.1 190.9 247.0 0.019 0.007 -0.023

# CC(C)[C@H]1CO[C@H](P(=O)(O)O)C1

27
positions, forces
C -262.8 143.4 6.5 0.020 -0.068 -0.004
C -140.1 111.0 -78.2 -0.145 0.124 0.152
C -69.1 239.3 -119.7 -7.514 1.820 5.918
C -45.6 17.8 -3.4 -0.031 -0.044 -0.006
C -108.1 -116.0 33.8 0.008 0.015 -0.020
O 0.5 -207.8 52.4 0.003 0.021 -0.008
C 118.1 -156.0 -13.0 -0.028 -0.009 0.005
P 237.1 -128.8 121.2 0.030 -0.068 -0.024
O 222.2 -1.8 191.8 -0.015 0.061 0.026
O 222.5 -261.5 205.8 -0.012 0.005 0.000
O 380.1 -149.3 55.3 -0.022 -0.021 -0.007
C 75.9 -28.1 -84.2 0.022 0.034 -0.005
H -330.3 210.1 -47.1 0.011 0.007 -0.001
H -318.7 53.7 33.0 -0.016 0.005 0.012
H -232.8 193.2 98.9 -0.009 -0.015 -0.023
H -173.3 58.8 -168.7 0.006 -0.007 -0.019
H -31.3 291.8 -31.7 -0.142 0.027 0.083
H -137.5 306.1 -171.8 -0.124 0.038 0.115
H 5.1 221.8 -177.8 7.922 -1.935 -6.208
H -10.1 66.6 87.7 0.002 0.004 -0.007
H -165.4 -113.7 126.1 -0.001 -0.006 0.011
H -172.2 -152.4 -47.2 0.006 -0.001 0.008
H 157.0 -231.9 -81.0 0.010 -0.014 -0.003
H 129.0 -284.0 214.3 0.013 -0.001 0.002
H 437.5 -75.6 77.8 0.021 0.029 0.007
H 155.6 46.1 -86.2 -0.007 -0.002 -0.001
H 46.4 -50.4 -186.9 -0.007 -0.003 -0.001